Electron affinities of radicals (calculated, gas phase, 298.15 K, ±0.5 kcal/mol)

| radical | anion | electron affinity (kcal/mol) |
| --- | --- | --- |
| N[C](O)C(=O)CO | N[C-](O)C(=O)CO | 32.2 |
| CN(C)[C](O)C(=O)CO | CN(C)[C-](O)C(=O)CO | 35.4 |
| O=C(CO)[C](O)C1CC1 | O=C(CO)[C-](O)C1CC1 | 37.1 |
| C[C](O)C(=O)CO | C[C-](O)C(=O)CO | 37.6 |
| CN(C)C(O)C(=O)[CH]O | CN(C)C(O)C(=O)[CH-]O | 41.2 |
| O=C(CO)[C](O)CCO | O=C(CO)[C-](O)CCO | 41.4 |
| CC(O)C(=O)[CH]O | CC(O)C(=O)[CH-]O | 41.9 |
| NC(O)C(=O)[CH]O | NC(O)C(=O)[CH-]O | 41.9 |
| O=C(CO)[C](O)F | O=C(CO)[C-](O)F | 41.9 |
| NC[C](O)C(=O)CO | NC[C-](O)C(=O)CO | 42.8 |
| O=C([CH]O)C(O)C1CC1 | O=C([CH-]O)C(O)C1CC1 | 43.4 |
| NCC(O)C(=O)[CH]O | NCC(O)C(=O)[CH-]O | 44.0 |
| O=C([CH]O)C(O)C1CO1 | O=C([CH-]O)C(O)C1CO1 | 44.0 |
| O=C(CO)[C](O)C1CO1 | O=C(CO)[C-](O)C1CO1 | 44.7 |
| NC(=O)C(O)C(=O)[CH]O | NC(=O)C(O)C(=O)[CH-]O | 48.4 |
| O=C([CH]O)C(O)S | O=C([CH-]O)C(O)S | 48.4 |
| O=C([CH]O)C(O)CCO | O=C([CH-]O)C(O)CCO | 49.0 |
| O=C(CO)[C](O)S | O=C(CO)[C-](O)S | 50.3 |
| O=C([CH]O)C(O)F | O=C([CH-]O)C(O)F | 50.9 |
| [NH]C(O)C(=O)CO | [NH-]C(O)C(=O)CO | 51.0 |
| N#CCC(O)C(=O)[CH]O | N#CCC(O)C(=O)[CH-]O | 52.6 |
| N#CC[C](O)C(=O)CO | N#CC[C-](O)C(=O)CO | 52.8 |
| CS(=O)C(O)C(=O)[CH]O | CS(=O)C(O)C(=O)[CH-]O | 53.8 |
| CS(=O)[C](O)C(=O)CO | CS(=O)[C-](O)C(=O)CO | 55.9 |
| N#C[CH]C(O)C(=O)CO | N#C[CH-]C(O)C(=O)CO | 56.0 |
| NC(=O)[C](O)C(=O)CO | NC(=O)[C-](O)C(=O)CO | 56.8 |
| [CH2]S(=O)C(O)C(=O)CO | [CH2-]S(=O)C(O)C(=O)CO | 61.6 |
| [O]CC(=O)C(O)C1CC1 | O=C(C[O-])C(O)C1CC1 | 62.1 |
| [O]CC(=O)C(O)CCO | O=C(C[O-])C(O)CCO | 64.4 |
| NCC(O)C(=O)C[O] | NCC(O)C(=O)C[O-] | 64.5 |
| [O]CC(=O)C(O)C1CO1 | O=C(C[O-])C(O)C1CO1 | 65.3 |
| NCC([O])C(=O)CO | NCC([O-])C(=O)CO | 66.0 |
| [O]C(C(=O)CO)C1CC1 | O=C(CO)C([O-])C1CC1 | 67.7 |
| CC([O])C(=O)CO | CC([O-])C(=O)CO | 68.1 |
| [O]C(C(=O)CO)C1CO1 | O=C(CO)C([O-])C1CO1 | 68.3 |
| CC(O)C(=O)C[O] | CC(O)C(=O)C[O-] | 68.6 |
| [O]C(CCO)C(=O)CO | O=C(CO)C([O-])CCO | 70.3 |
| NC(=O)C([O])C(=O)CO | NC(=O)C([O-])C(=O)CO | 71.3 |
| NC(O)C(=O)C[O] | NC(O)C(=O)C[O-] | 71.3 |
| O=C(CO)C(O)[S] | O=C(CO)C(O)[S-] | 72.2 |
| N#CCC([O])C(=O)CO | N#CCC([O-])C(=O)CO | 76.1 |
| [O]C(F)C(=O)CO | O=C(CO)C([O-])F | 79.4 |
| [NH]C(=O)C(O)C(=O)CO | [NH-]C(=O)C(O)C(=O)CO | 86.6 |